Relaxed molecules: calculated positions (Å); atoms in the order of the SMILES, hydrogens last

N#C/N=C/C=C\c1ccco1

Positions:
N1 3.100 2.793 2.784
C2 2.868 2.342 1.738
N3 2.696 1.870 0.492
C4 1.646 1.145 0.280
C5 1.426 0.614 -1.042
C6 0.388 -0.164 -1.423
C7 -0.726 -0.657 -0.665
C8 -1.765 -1.453 -1.060
C9 -2.591 -1.645 0.084
C10 -1.998 -0.955 1.090
O11 -0.864 -0.347 0.657
H12 0.935 0.927 1.070
H13 2.176 0.877 -1.775
H14 0.365 -0.488 -2.456
H15 -1.911 -1.847 -2.051
H16 -3.501 -2.214 0.152
H17 -2.244 -0.801 2.125

Double bonds: N3=C4, C5=C6
Triple bond: N1#C2
Aromatic bonds: C7:C8, C7:O11, C8:C9, C9:C10, C10:O11

Angles: N1–C2–N3 175°, C2–N3–C4 117°, N3–C4–C5 119°, C4–C5–C6 126°, C5–C6–C7 130°, C6–C7–C8 130°, C6–C7–O11 121°, C8–C7–O11 110°, C7–C8–C9 107°, C8–C9–C10 106°, C9–C10–O11 111°, C7–O11–C10 107°

CS[C@H]1CCC=C[C@@H]1c1ccccc1

Positions:
C1 -0.017 -2.746 0.570
S2 -0.281 -1.588 1.928
C3 -0.956 -0.144 1.059
C4 -1.947 0.570 1.972
C5 -2.682 1.671 1.215
C6 -1.749 2.492 0.378
C7 -0.492 2.128 0.115
C8 0.131 0.839 0.595
C9 1.015 0.232 -0.467
C10 0.528 0.031 -1.760
C11 1.312 -0.589 -2.726
C12 2.600 -1.013 -2.412
C13 3.099 -0.805 -1.132
C14 2.311 -0.184 -0.168
H15 0.781 -2.420 -0.092
H16 0.259 -3.692 1.029
H17 -0.938 -2.883 0.007
H18 -1.490 -0.523 0.182
H19 -1.398 1.004 2.814
H20 -2.653 -0.150 2.384
H21 -3.209 2.318 1.919
H22 -3.454 1.231 0.575
H23 -2.122 3.426 -0.023
H24 0.139 2.775 -0.483
H25 0.762 1.055 1.463
H26 -0.472 0.363 -2.009
H27 0.919 -0.740 -3.722
H28 3.210 -1.496 -3.163
H29 4.101 -1.126 -0.883
H30 2.695 -0.035 0.834

Double bond: C6=C7
Aromatic bonds: C9:C10, C9:C14, C10:C11, C11:C12, C12:C13, C13:C14

Angles: C1–S2–C3 102°, S2–C3–C4 109°, S2–C3–C8 113°, C4–C3–C8 110°, C3–C4–C5 111°, C4–C5–C6 112°, C5–C6–C7 123°, C6–C7–C8 124°, C3–C8–C7 110°, C3–C8–C9 112°, C7–C8–C9 111°, C8–C9–C10 120°, C8–C9–C14 121°, C10–C9–C14 119°, C9–C10–C11 121°, C10–C11–C12 120°, C11–C12–C13 120°, C12–C13–C14 120°, C9–C14–C13 121°

COC(=O)C[C@H](Br)CC#N

Positions:
C1 0.553 -1.655 -2.657
O2 1.070 -0.874 -1.569
C3 0.163 -0.125 -0.941
O4 -1.005 -0.085 -1.243
C5 0.797 0.666 0.176
C6 -0.234 1.439 0.975
Br7 0.705 2.612 2.218
C8 -1.216 0.563 1.745
C9 -0.543 -0.433 2.578
N10 0.009 -1.237 3.199
H11 -0.207 -2.341 -2.295
H12 0.121 -1.006 -3.413
H13 1.403 -2.197 -3.053
H14 1.363 -0.010 0.818
H15 1.519 1.351 -0.269
H16 -0.799 2.104 0.330
H17 -1.846 0.044 1.023
H18 -1.852 1.182 2.375

Double bond: C3=O4
Triple bond: C9#N10

Angles: C1–O2–C3 115°, O2–C3–O4 124°, O2–C3–C5 111°, O4–C3–C5 125°, C3–C5–C6 112°, C5–C6–Br7 108°, C5–C6–C8 114°, Br7–C6–C8 110°, C6–C8–C9 112°, C8–C9–N10 178°

N#C[C@H](N)CC(=O)O

Positions:
N1 2.503 -1.178 0.841
C2 1.372 -0.933 0.852
C3 -0.081 -0.645 0.892
N4 -0.895 -1.589 0.145
C5 -0.351 0.784 0.431
C6 0.014 1.020 -1.010
O7 0.344 0.174 -1.799
O8 -0.085 2.321 -1.329
H9 -0.374 -0.705 1.939
H10 -0.578 -1.614 -0.815
H11 -0.795 -2.518 0.529
H12 0.190 1.502 1.045
H13 -1.415 0.989 0.542
H14 0.149 2.394 -2.264

Double bond: C6=O7
Triple bond: N1#C2

Angles: N1–C2–C3 179°, C2–C3–N4 114°, C2–C3–C5 110°, N4–C3–C5 111°, C3–C5–C6 113°, C5–C6–O7 126°, C5–C6–O8 111°, O7–C6–O8 123°

CC(=O)NC[C@H](OC(C)=O)B(O)O

Positions:
C1 -2.984 -1.138 0.017
C2 -1.906 -0.139 -0.325
O3 -1.562 0.067 -1.478
N4 -1.342 0.499 0.734
C5 -0.268 1.459 0.574
C6 1.108 0.810 0.654
O7 1.292 -0.112 -0.442
C8 1.490 0.454 -1.660
C9 1.407 -0.566 -2.748
O10 1.682 1.631 -1.807
B11 1.319 -0.032 1.978
O12 0.914 0.518 3.155
O13 1.871 -1.271 1.961
H14 -3.833 -0.967 -0.638
H15 -3.305 -1.083 1.055
H16 -2.602 -2.137 -0.183
H17 -1.661 0.277 1.658
H18 -0.394 1.948 -0.388
H19 -0.344 2.206 1.363
H20 1.859 1.602 0.574
H21 1.838 -0.165 -3.658
H22 0.350 -0.782 -2.902
H23 1.907 -1.486 -2.457
H24 1.109 -0.050 3.904
H25 2.052 -1.542 1.057

Double bonds: C2=O3, C8=O10

Angles: C1–C2–O3 122°, C1–C2–N4 116°, O3–C2–N4 123°, C2–N4–C5 122°, N4–C5–C6 112°, C5–C6–O7 110°, C5–C6–B11 113°, O7–C6–B11 106°, C6–O7–C8 116°, O7–C8–C9 111°, O7–C8–O10 123°, C9–C8–O10 126°, C6–B11–O12 118°, C6–B11–O13 122°, O12–B11–O13 120°

COC/C=N\C(=O)CC1CCC1

Positions:
C1 -0.571 -2.551 -0.639
O2 -0.811 -1.756 0.514
C3 -0.395 -2.374 1.695
C4 0.998 -1.998 2.133
N5 1.779 -1.155 1.608
C6 1.497 -0.418 0.444
O7 1.882 -0.788 -0.641
C8 0.870 0.931 0.706
C9 0.513 1.663 -0.564
C10 -0.652 1.135 -1.429
C11 -1.047 2.603 -1.706
C12 -0.247 3.002 -0.446
H13 -0.912 -1.974 -1.493
H14 -1.136 -3.484 -0.577
H15 0.492 -2.761 -0.761
H16 -1.076 -2.067 2.495
H17 -0.458 -3.466 1.626
H18 1.341 -2.503 3.037
H19 1.578 1.508 1.308
H20 -0.017 0.780 1.327
H21 1.401 1.785 -1.186
H22 -1.394 0.634 -0.805
H23 -0.401 0.498 -2.273
H24 -0.570 2.977 -2.610
H25 -2.106 2.850 -1.734
H26 -0.889 3.004 0.437
H27 0.329 3.924 -0.468

Double bonds: C4=N5, C6=O7

Angles: C1–O2–C3 113°, O2–C3–C4 114°, C3–C4–N5 128°, C4–N5–C6 125°, N5–C6–O7 121°, N5–C6–C8 114°, O7–C6–C8 124°, C6–C8–C9 113°, C8–C9–C10 119°, C8–C9–C12 118°, C10–C9–C12 88°, C9–C10–C11 88°, C10–C11–C12 88°, C9–C12–C11 88°

COC(=O)c1ccc(C(C)(C)C)[nH]1

Positions:
C1 -1.852 2.517 4.057
O2 -1.013 1.572 3.388
C3 -1.187 1.524 2.060
O4 -1.982 2.212 1.457
C5 -0.316 0.553 1.419
C6 0.646 -0.316 1.891
C7 1.156 -1.011 0.770
C8 0.495 -0.549 -0.357
C9 0.625 -0.924 -1.807
C10 1.691 -2.004 -1.960
C11 -0.713 -1.461 -2.326
C12 1.032 0.305 -2.627
N13 -0.391 0.398 0.060
H14 -1.602 2.430 5.109
H15 -2.900 2.279 3.890
H16 -1.655 3.523 3.697
H17 0.935 -0.426 2.920
H18 1.922 -1.766 0.779
H19 1.427 -2.900 -1.399
H20 1.788 -2.277 -3.011
H21 2.661 -1.652 -1.610
H22 -0.618 -1.753 -3.372
H23 -1.499 -0.708 -2.259
H24 -1.029 -2.331 -1.751
H25 0.282 1.094 -2.563
H26 1.142 0.032 -3.678
H27 1.980 0.710 -2.272
H28 -1.027 0.930 -0.509

Double bond: C3=O4
Aromatic bonds: C5:C6, C5:N13, C6:C7, C7:C8, C8:N13

Angles: C1–O2–C3 114°, O2–C3–O4 124°, O2–C3–C5 113°, O4–C3–C5 124°, C3–C5–C6 133°, C3–C5–N13 119°, C6–C5–N13 108°, C5–C6–C7 107°, C6–C7–C8 108°, C7–C8–C9 131°, C7–C8–N13 107°, C9–C8–N13 122°, C8–C9–C10 110°, C8–C9–C11 110°, C8–C9–C12 110°, C10–C9–C11 109°, C10–C9–C12 109°, C11–C9–C12 109°, C5–N13–C8 110°

CC/C=N/OC(=O)CCOC

Positions:
C1 1.617 2.399 -3.125
C2 2.742 1.643 -2.438
C3 2.327 0.907 -1.209
N4 1.123 0.976 -0.804
O5 0.993 0.183 0.366
C6 -0.259 0.250 0.909
O7 -1.161 0.903 0.480
C8 -0.300 -0.596 2.158
C9 -1.665 -1.216 2.337
O10 -1.827 -2.185 1.327
C11 -3.143 -2.687 1.296
H12 0.817 1.721 -3.416
H13 1.990 2.902 -4.015
H14 1.184 3.142 -2.459
H15 3.194 0.919 -3.121
H16 3.550 2.325 -2.159
H17 3.060 0.313 -0.666
H18 0.469 -1.363 2.117
H19 -0.078 0.062 3.001
H20 -2.435 -0.445 2.250
H21 -1.745 -1.681 3.327
H22 -3.191 -3.422 0.498
H23 -3.404 -3.167 2.245
H24 -3.860 -1.887 1.097

Double bonds: C3=N4, C6=O7

Angles: C1–C2–C3 114°, C2–C3–N4 120°, C3–N4–O5 109°, N4–O5–C6 113°, O5–C6–O7 125°, O5–C6–C8 109°, O7–C6–C8 126°, C6–C8–C9 111°, C8–C9–O10 108°, C9–O10–C11 112°